## Conformers (computed, isolated molecules, atoms numbered as in the SMILES, hydrogens last, ±0.4 kJ/mol)

### O/N=C\c1nc(C(F)F)[nH]c1Cl

| conformer | shape | energy above the lowest (kJ/mol) |
| --- | --- | --- |
| 1 | H13-O1-N2-C3 0°; N2-C3-C4-N5 0°; N5-C6-C7-F8 121°; hydrogen bond O1-H···N5 1.85 Å | 0.0 |
| 2 | H13-O1-N2-C3 177°; N2-C3-C4-N5 -145°; N5-C6-C7-F8 -137° | 4.6 |
| 3 | H13-O1-N2-C3 -180°; N2-C3-C4-N5 0°; N5-C6-C7-F8 -120° | 8.9 |

### C=C[C@H]1C=C[C@H](C=C)C=C1

| conformer | shape | energy above the lowest (kJ/mol) |
| --- | --- | --- |
| 1 | C1-C2-C3-C4 119°; C5-C6-C7-C8 119° | 0.0 |
| 2 | C1-C2-C3-C4 -13°; C5-C6-C7-C8 118° | 3.2 |
| 3 | C1-C2-C3-C4 -12°; C5-C6-C7-C8 -12° | 6.3 |

### O=COCCCl

| conformer | shape | energy above the lowest (kJ/mol) |
| --- | --- | --- |
| 1 | O1-C2-O3-C4 -2°; C2-O3-C4-C5 81°; O3-C4-C5-Cl6 175° | 0.0 |
| 2 | O1-C2-O3-C4 0°; C2-O3-C4-C5 79°; O3-C4-C5-Cl6 63° | 0.5 |
| 3 | O1-C2-O3-C4 0°; C2-O3-C4-C5 -180°; O3-C4-C5-Cl6 -179° | 1.4 |
| 4 | O1-C2-O3-C4 1°; C2-O3-C4-C5 179°; O3-C4-C5-Cl6 -69° | 1.6 |
| 5 | O1-C2-O3-C4 176°; C2-O3-C4-C5 -100°; O3-C4-C5-Cl6 70° | 17.6 |

### CCO[C@@H]1CCCCC[C@@H]1OC(=O)[C@@H]1CCCNCC1

| conformer | shape | energy above the lowest (kJ/mol) |
| --- | --- | --- |
| 1 | C1-C2-O3-C4 170°; C2-O3-C4-C5 -174°; C9-C10-O11-C12 93°; C10-O11-C12-O13 -4°; O11-C12-C14-C15 38° | 0.0 |
| 2 | C1-C2-O3-C4 166°; C2-O3-C4-C5 -167°; C9-C10-O11-C12 78°; C10-O11-C12-O13 2°; O11-C12-C14-C15 -166° | 0.9 |
| 3 | C1-C2-O3-C4 166°; C2-O3-C4-C5 -163°; C9-C10-O11-C12 154°; C10-O11-C12-O13 1°; O11-C12-C14-C15 -168° | 2.2 |
| 4 | C1-C2-O3-C4 -81°; C2-O3-C4-C5 -94°; C9-C10-O11-C12 156°; C10-O11-C12-O13 0°; O11-C12-C14-C15 -162° | 4.1 |
| 5 | C1-C2-O3-C4 83°; C2-O3-C4-C5 -150°; C9-C10-O11-C12 138°; C10-O11-C12-O13 -11°; O11-C12-C14-C15 -86° | 7.3 |

### CCO[C@@H]1CCCCC[C@H]1OC(=O)[C@H]1CCCNCC1

| conformer | shape | energy above the lowest (kJ/mol) |
| --- | --- | --- |
| 1 | C1-C2-O3-C4 82°; C2-O3-C4-C5 -148°; C9-C10-O11-C12 -151°; C10-O11-C12-O13 4°; O11-C12-C14-C15 -37° | 0.0 |
| 2 | C1-C2-O3-C4 83°; C2-O3-C4-C5 -149°; C9-C10-O11-C12 -150°; C10-O11-C12-O13 2°; O11-C12-C14-C15 -37° | 0.7 |
| 3 | C1-C2-O3-C4 -167°; C2-O3-C4-C5 -77°; C9-C10-O11-C12 -139°; C10-O11-C12-O13 11°; O11-C12-C14-C15 140° | 2.2 |
| 4 | C1-C2-O3-C4 -83°; C2-O3-C4-C5 -99°; C9-C10-O11-C12 -83°; C10-O11-C12-O13 2°; O11-C12-C14-C15 -45° | 2.9 |
| 5 | C1-C2-O3-C4 179°; C2-O3-C4-C5 -75°; C9-C10-O11-C12 -152°; C10-O11-C12-O13 -2°; O11-C12-C14-C15 143° | 3.0 |

### CC(=O)O[C@@H]1CO[C@@H](O)C1

| conformer | shape | energy above the lowest (kJ/mol) |
| --- | --- | --- |
| 1 | C1-C2-O4-C5 -180°; C2-O4-C5-C6 -78°; O7-C8-O9-H18 -60° | 0.0 |
| 2 | C1-C2-O4-C5 -180°; C2-O4-C5-C6 58°; O7-C8-O9-H18 -57° | 15.7 |
| 3 | C1-C2-O4-C5 -180°; C2-O4-C5-C6 -169°; O7-C8-O9-H18 54° | 16.2 |